## Heats of reaction, computed (isolated molecules, 298.15 K, ±0.7 kcal/mol)

reaction                                                                   type                                     heat of reaction (kcal/mol)
COCC(C)(O)OC + C = CCOC + COC(C)O                                          exchange of groups with methane          5.9
COCC(C)(O)OC + C = CC + COCC(O)OC                                          exchange of groups with methane          7.2
COOC(C)C + [H][H] = CC(C)O + CO                                            reduction of the peroxide with hydrogen  -67.1
COOC(C)C + C = CC + CCOOC                                                  exchange of groups with methane          6.8
NCc1nc(Cc2ccccc2)co1 + ClCl = NCc1nc(C(Cl)c2ccccc2)co1 + Cl                chlorination of a saturated carbon       -27.3
NCc1nc(Cc2ccccc2)co1 + ClCl = NCc1nc(Cc2ccccc2Cl)co1 + Cl                  chlorination of the aromatic ring        -30.2
C[Si](C)(C)NC(=O)c1ncc(Cl)o1 + C = C[Si](C)(C)NC=O + Cc1ncc(Cl)o1          exchange of groups with methane          5.1
C[Si](C)(C)NC(=O)c1ncc(Cl)o1 + ClCl = C[Si](C)(CCl)NC(=O)c1ncc(Cl)o1 + Cl  chlorination of a saturated carbon       -25.3